# Computed heats of reaction (gas phase, 298.15 K, from a machine-learned potential, ±0.6 kcal/mol)

reaction,type,heat of reaction (kcal/mol)
COP(=O)(CCCl)OC + methane (C) ⇌ CCP(=O)(OC)OC + chloromethane (CCl),exchange of groups with methane,3.7
CC(=O)OC(=O)CC(=O)[SiH3] + water (O) ⇌ acetic acid (CC(=O)O) + O=C(O)CC(=O)[SiH3],hydrolysis of the C(=O)-O bond,-10.8